## Computed enthalpies of isomers (gas phase, 298.15 K, from a machine-learned potential, ±0.3 kcal/mol)

### C15H18O

isomer: ΔH relative to the lowest isomer listed (kcal/mol)
- C=CC[C@@H](C=C)O/C=C\c1ccc(C)cc1: 0.0
- C=CC[C@@H](C=C)O/C=C/c1ccc(C)cc1: 1.3

### C12H22N2O2

- CC(C)[C@@]1(C(N)=O)CCN[C@@H]2C[C@H](O)C[C@@H]21: 0.0
- CC(C)[C@@]1(C(N)=O)CCN[C@@H]2C[C@@H](O)C[C@@H]21: 0.2
- CC(C)[C@@]1(C(N)=O)CCN[C@@H]2C[C@H](O)C[C@H]21: 2.4
- CC(C)[C@@]1(C(N)=O)CCN[C@@H]2C[C@@H](O)C[C@H]21: 3.1

### C11H12N6S3

- C(=N\c1cncnn1)/[C@@H]1SCCC[C@@H]1Sc1csnn1: 0.0
- C(=N/c1cncnn1)/[C@@H]1SCCC[C@H]1Sc1csnn1: 1.5
- C(=N/c1cncnn1)/[C@@H]1SCCC[C@@H]1Sc1csnn1: 3.9

### C8H12ClNSi

- C[Si](C)(C)c1cc(Cl)ccn1: 0.0
- Nc1ccc(C[SiH2]CCl)cc1: 14.0
- NCC[SiH2]c1ccc(Cl)cc1: 20.7